## Effects of one substituent, computed (gas phase, 298.15 K, machine-learned potential, ±2 kJ/mol)

### Bond dissociation enthalpy

substituent	molecule	product	bond dissociation enthalpy (kJ/mol)
bromo	Brc1ccncc1C1CC1	Brc1ccn[c]c1C1CC1 + [H]	443.2
aminomethyl	NCc1ccncc1C1CC1	NCc1ccn[c]c1C1CC1 + [H]	444.4
formyl	O=Cc1ccncc1C1CC1	O=Cc1ccn[c]c1C1CC1 + [H]	443.8
cyclopropyl	c1cc(C2CC2)c(C2CC2)cn1	[c]1nccc(C2CC2)c1C1CC1 + [H]	445.2
acetyl	CC(=O)c1ccncc1C1CC1	CC(=O)c1ccn[c]c1C1CC1 + [H]	443.5

substituent	molecule	product	bond dissociation enthalpy (kJ/mol)
acetoxy	CC(=O)OCN(C)C(=O)CCc1ccccc1	CC(=O)OC[N]C(=O)CCc1ccccc1 + [CH3]	378.7
dimethylphosphino	CN(CP(C)C)C(=O)CCc1ccccc1	[CH3] + CP(C)C[N]C(=O)CCc1ccccc1	349.3
methoxy	COCN(C)C(=O)CCc1ccccc1	COC[N]C(=O)CCc1ccccc1 + [CH3]	376.6
formyl	CN(CC=O)C(=O)CCc1ccccc1	[CH3] + O=CC[N]C(=O)CCc1ccccc1	381.9
methyl	CCN(C)C(=O)CCc1ccccc1	CC[N]C(=O)CCc1ccccc1 + [CH3]	368.8

### Imine formation with methylamine with CN

substituent	molecule	product	reaction enthalpy (kJ/mol)
dimethylamino	CN(C)CC(=O)CC#N	CN=C(CC#N)CN(C)C + O	-6.8
trifluoromethyl	N#CCC(=O)CC(F)(F)F	CN=C(CC#N)CC(F)(F)F + O	-14.9
bromo	N#CCC(=O)CBr	CN=C(CBr)CC#N + O	-13.2
allyl	C=CCCC(=O)CC#N	C=CCCC(CC#N)=NC + O	-5.5
methyl	CCC(=O)CC#N	CCC(CC#N)=NC + O	-2.8